**Conformers, calculated (isolated molecules, atoms numbered as in the SMILES, hydrogens last, ±0.4 kJ/mol)**

**Cc1ccc(C#CC2(O[C@H]3CC[C@H]4CCC[C@@H]4C3)CC2)c(C=O)c1**

conformer: shape | energy above the lowest (kJ/mol)
- 1: C7-C8-O9-C10 86°; C8-O9-C10-C11 177°; C5-C21-C22-O23 179°; O9 on C10 axial; C14 on C13 equatorial; C16 on C17 equatorial | 0.00
- 2: C7-C8-O9-C10 -76°; C8-O9-C10-C11 87°; C5-C21-C22-O23 175°; O9 on C10 axial; C14 on C13 equatorial; C16 on C17 equatorial | 1.64
- 3: C7-C8-O9-C10 54°; C8-O9-C10-C11 68°; C5-C21-C22-O23 -179°; O9 on C10 axial; C14 on C13 equatorial; C16 on C17 equatorial | 2.97
- 4: C7-C8-O9-C10 -85°; C8-O9-C10-C11 66°; C5-C21-C22-O23 -179°; O9 on C10 axial; C14 on C13 equatorial; C16 on C17 equatorial | 3.65
- 5: C7-C8-O9-C10 67°; C8-O9-C10-C11 134°; C5-C21-C22-O23 178°; O9 on C10 axial; C14 on C13 equatorial; C16 on C17 equatorial | 5.25

**Cc1ccc(C#CC2(O[C@H]3CC[C@@H]4CCC[C@H]4C3)CC2)c(C=O)c1**

- 1: C7-C8-O9-C10 -62°; C8-O9-C10-C11 109°; C5-C21-C22-O23 -177°; O9 on C10 equatorial; C14 on C13 equatorial; C16 on C17 equatorial | 0.00
- 2: C7-C8-O9-C10 69°; C8-O9-C10-C11 136°; C5-C21-C22-O23 -177°; O9 on C10 equatorial; C14 on C13 equatorial; C16 on C17 equatorial | 1.24
- 3: C7-C8-O9-C10 54°; C8-O9-C10-C11 65°; C5-C21-C22-O23 180°; O9 on C10 equatorial; C14 on C13 equatorial; C16 on C17 equatorial | 1.68
- 4: C7-C8-O9-C10 -83°; C8-O9-C10-C11 72°; C5-C21-C22-O23 -179°; O9 on C10 equatorial; C14 on C13 equatorial; C16 on C17 equatorial | 4.63
- 5: C7-C8-O9-C10 -65°; C8-O9-C10-C11 102°; C5-C21-C22-O23 -1°; O9 on C10 equatorial; C14 on C13 equatorial; C16 on C17 equatorial | 9.24

**Cc1ccc(C#CC2(O[C@H]3CC[C@@H]4CCC[C@@H]4C3)CC2)c(C=O)c1**

- 1: C7-C8-O9-C10 50°; C8-O9-C10-C11 63°; C5-C21-C22-O23 172°; O9 on C10 equatorial; C14 on C13 equatorial; C16 on C17 axial | 0.00
- 2: C7-C8-O9-C10 -61°; C8-O9-C10-C11 110°; C5-C21-C22-O23 -176°; O9 on C10 equatorial; C14 on C13 equatorial; C16 on C17 axial | 3.35
- 3: C7-C8-O9-C10 -51°; C8-O9-C10-C11 175°; C5-C21-C22-O23 178°; O9 on C10 equatorial; C14 on C13 equatorial; C16 on C17 axial | 5.08
- 4: C7-C8-O9-C10 -69°; C8-O9-C10-C11 99°; C5-C21-C22-O23 178°; O9 on C10 equatorial; C14 on C13 equatorial; C16 on C17 axial | 5.70
- 5: C7-C8-O9-C10 -78°; C8-O9-C10-C11 83°; C5-C21-C22-O23 179°; O9 on C10 axial; C14 on C13 axial; C16 on C17 equatorial | 7.49

**CC(C)(C)C[C@H](F)[SiH3]**

- 1: C1-C2-C5-C6 -61°; C2-C5-C6-F7 -71° | 0.00
- 2: C1-C2-C5-C6 65°; C2-C5-C6-F7 -146° | 7.32
- 3: C1-C2-C5-C6 -50°; C2-C5-C6-F7 73° | 8.59

**CC(=O)N/C=C\C=C/[Si](C)(C)C**

- 1: C1-C2-N4-C5 178°; C2-N4-C5-C6 -180°; C5-C6-C7-C8 -179°; C7-C8-Si9-C10 61° | 0.00
- 2: C1-C2-N4-C5 0°; C2-N4-C5-C6 -180°; C5-C6-C7-C8 -180°; C7-C8-Si9-C10 180° | 5.43
- 3: C1-C2-N4-C5 -178°; C2-N4-C5-C6 -179°; C5-C6-C7-C8 56°; C7-C8-Si9-C10 -115° | 6.39

**CC(=O)N/C=C\C=C\[Si](C)(C)C**

- 1: C1-C2-N4-C5 178°; C2-N4-C5-C6 -179°; C5-C6-C7-C8 -179°; C7-C8-Si9-C10 1° | 0.00
- 2: C1-C2-N4-C5 175°; C2-N4-C5-C6 -178°; C5-C6-C7-C8 -37°; C7-C8-Si9-C10 121° | 6.59
- 3: C1-C2-N4-C5 173°; C2-N4-C5-C6 -176°; C5-C6-C7-C8 -38°; C7-C8-Si9-C10 0° | 6.64
- 4: C1-C2-N4-C5 0°; C2-N4-C5-C6 -180°; C5-C6-C7-C8 -180°; C7-C8-Si9-C10 -61° | 10.38